# Geometry (calculated, gas phase, Å, at the energy minimum)

## CC(=O)N[C@H]1NC(=O)[C@H]1c1ccccc1, C11H12N2O2

Rotational constants (GHz): 0.805, 0.472, 0.348

27
C11H12N2O2
C -1.1731 2.9513 -1.3508
C -0.1521 2.2459 -1.9764
H 1.5113 0.9119 -1.7194
N -0.3293 -1.3450 0.5728
H -1.8372 3.5749 -1.9319
H -2.7491 -3.2534 0.4930
H -2.3847 -2.0463 -0.7516
H 2.4779 -2.4095 0.3839
C -0.7196 -2.6481 0.5084
C -2.0048 -2.9201 -0.2273
C -1.3310 2.8590 0.0286
C 0.7069 1.4442 -1.2300
C 0.9152 -1.0240 1.2050
H -1.8376 -3.7285 -0.9338
C 2.6249 -0.2367 0.2778
H -0.5930 1.9936 1.8476
H 1.7130 0.9118 1.9062
O 3.6289 0.1546 -0.2540
N 2.1110 -1.4803 0.5086
H -0.0178 2.3222 -3.0461
C -0.4712 2.0620 0.7740
H 0.8879 -1.3470 2.2426
C 0.5533 1.3438 0.1527
H -2.1185 3.4097 0.5232
C 1.4196 0.4368 0.9713
H -0.7673 -0.6538 -0.0126
O -0.0636 -3.5291 1.0381

## CC(=O)O[C@H]1C(=O)N[C@H]1C(C)(C)C, C9H15NO3

Rotational constants (GHz): 0.979, 0.687, 0.495

28
C9H15NO3
H 1.4926 2.2426 -0.7173
O -0.9626 0.6400 2.9160
H 2.2517 -1.1072 -2.1384
H 2.0378 1.3426 0.6992
C -2.7902 1.6282 1.6968
H -2.9385 2.2437 2.5762
C 1.2347 1.4332 -0.0337
C -1.6594 0.6779 1.9387
H -1.0274 0.5247 -1.3389
H 0.1583 1.0453 -2.5394
H -0.3200 -1.3527 2.0425
C 1.0513 0.1312 -0.8110
H 2.5709 0.6187 -2.2720
H -0.2336 -0.6650 -2.3701
H -2.5549 2.2554 0.8383
C -0.7556 -2.4134 0.1764
C -0.0877 0.2640 -1.8195
H 3.1880 -0.2808 -0.8836
H 0.3276 1.7181 0.4968
O -1.5047 -0.1497 0.8740
H 1.7001 -1.0613 0.8490
C 2.3437 -0.1816 -1.5675
C 0.8300 -1.0052 0.1904
N 0.4817 -2.3068 -0.3958
C -0.5042 -1.1344 0.9935
H 1.0079 -2.9633 -0.9470
O -1.6431 -3.2162 0.0851
H -3.6945 1.0719 1.4612

## CC(=O)O[C@H]1C(=O)N[C@@H]1C(C)(C)C, C9H15NO3

Rotational constants (GHz): 1.022, 0.624, 0.450

28
C9H15NO3
N 1.4013 1.7126 0.0846
C 0.8761 -0.0129 -0.9377
C -1.4138 -0.5870 1.3139
H -1.2885 2.0804 2.0240
C 0.1923 0.8730 0.1382
O -0.3875 -2.2479 -1.6169
H -1.7135 -1.0190 2.2690
H 1.2150 -0.9809 -0.5818
O 2.9266 1.2965 -1.6697
H 1.8877 0.0338 2.1359
H -0.6764 1.3805 -0.2906
H -1.7929 -0.5749 -3.8069
C -0.5011 1.4483 2.4384
H -0.8448 1.0698 3.4012
C -1.0323 -1.3514 -3.7575
H 1.1417 -1.4475 1.5167
H 0.3784 2.0678 2.6218
H -1.4768 -2.3232 -3.9367
C -0.3929 -1.3392 -2.4042
H -1.2202 -1.4019 0.6159
C -0.1758 0.2879 1.4984
H 0.7026 -0.8418 3.1062
C 0.9617 -0.5393 2.0914
O 0.1945 -0.1415 -2.1685
H -0.2844 -1.1294 -4.5153
H -2.2525 -0.0002 0.9343
H 1.6070 2.6152 0.4786
C 1.9687 1.0722 -0.9826

## CC(=O)O[C@H]1C(=O)N[C@@H]1C(C)C, C8H13NO3

Rotational constants (GHz): 1.155, 0.718, 0.483

25
C8H13NO3
C 0.6325 3.1194 2.2850
H -1.7757 -2.7924 -0.2750
H 0.4953 2.4839 3.1557
H 1.0349 0.9431 -0.9476
H -1.5983 0.9155 -0.9773
C 0.4606 2.3246 1.0282
H -0.2342 -0.8699 -2.0797
H -0.2886 -1.0081 0.9570
C -1.2613 -2.5312 -1.2020
H -1.9633 -2.6701 -2.0231
C 1.1326 0.3431 -0.0462
O -0.1710 2.6592 0.0616
C -0.7703 -1.0896 -1.1510
H 1.6098 -2.6976 -0.0895
C 0.2107 -0.9052 -0.0103
C -1.9355 -0.1193 -1.0033
O 1.1419 1.1574 1.1089
N 1.4424 -1.7058 -0.0972
H -2.6334 -0.2354 -1.8314
H 1.6491 3.5078 2.3147
O 3.5060 -0.5643 -0.0007
H -0.4401 -3.2334 -1.3469
H -0.0728 3.9422 2.2919
H -2.4812 -0.3215 -0.0792
C 2.3099 -0.6525 -0.0428

## CC(=O)O[C@H]1C(=O)N[C@@H]1C1CC1, C8H11NO3

Rotational constants (GHz): 1.334, 0.706, 0.504

23
C8H11NO3
H -1.4437 -4.1447 1.0611
C 0.2384 2.5745 0.9170
H -1.4164 1.1219 1.0772
C -0.4051 -2.3521 0.6140
H -1.7130 3.4948 0.3472
H 1.1832 -0.3107 0.9497
O 2.8511 -0.3074 -1.6150
C -0.8639 2.9515 -0.0363
C -0.1905 0.5007 -0.5919
C 1.7730 -0.0072 -1.1832
C -0.6891 1.5222 0.3853
O -0.9720 -1.6421 1.4035
H -1.0171 0.0015 -1.0998
N 0.8559 0.9503 -1.5227
O 0.5456 -1.8931 -0.2293
H -0.8738 -4.0158 -0.6241
H 0.1346 2.8584 1.9522
C -0.6349 -3.8179 0.4184
H -0.5714 3.2195 -1.0414
H 0.2770 -4.3614 0.6559
C 0.8483 -0.5206 -0.0638
H 1.2467 2.5949 0.5305
H 0.8371 1.5830 -2.3046

## CC(=O)O[C@H]1C(=O)N[C@@H]1c1ccc(N)cc1, C11H12N2O3

Rotational constants (GHz): 0.867, 0.328, 0.253

28
C11H12N2O3
H 1.3388 0.4960 1.4915
H 3.2499 3.8329 -1.1282
O -3.6755 -1.7086 -0.8327
H -0.0701 -4.3061 2.2745
C 0.4860 -4.2810 1.3397
C 0.3187 -2.9395 0.6969
C -0.2615 0.9414 0.1361
C 1.8476 2.1251 0.2061
C -2.7274 -1.1692 -0.3322
H -3.2306 0.6798 0.6790
C -1.1300 -0.1705 0.6383
N 2.2690 3.9836 -1.2942
C 1.0034 1.1375 0.6875
O -0.9815 -2.6938 0.4212
H 1.5380 -4.4624 1.5255
C -0.6602 1.7644 -0.9142
H 2.0982 4.2697 -2.2436
N -2.5701 -0.0250 0.3965
H 2.8256 2.2630 0.6489
H -0.1515 3.3947 -2.2119
O 1.1957 -2.1531 0.4522
H -0.8960 -0.4126 1.6757
C -1.2181 -1.4608 -0.2324
H -1.6382 1.6336 -1.3585
H 0.0755 -5.0522 0.6919
C 1.4458 2.9485 -0.8486
H -0.6607 -1.3936 -1.1640
C 0.1789 2.7582 -1.4011